Calculated positions (Å), relaxed molecules. Atoms in no particular order

atom x y z
C1 -1.286 -1.135 -2.234
H2 -1.973 0.600 -3.294
H3 2.230 -0.482 3.403
H4 2.515 0.727 4.691
C5 0.175 0.696 1.928
C6 1.788 0.316 3.995
H7 -0.713 0.348 2.446
C8 -1.529 -0.374 -3.525
H9 -2.223 -1.285 -1.686
H10 0.909 -0.030 4.534
H11 0.330 0.081 -3.631
C12 0.392 0.514 0.623
H13 -2.225 -0.924 -4.156
O14 2.490 1.929 2.022
C15 -0.544 -0.214 -0.222
H16 -1.461 -0.586 0.250
H17 1.294 0.909 0.172
S18 1.322 1.653 2.884
H19 -0.860 -2.109 -2.485
N20 -0.299 -0.410 -1.456
O21 -0.333 -0.224 -4.258

SMILES: C[S@@](=O)/C=C/C=N/CCO

atom x y z
C1 -1.051 2.877 0.246
N2 -2.450 5.056 0.124
C3 -1.275 1.849 -0.670
S4 -0.193 -2.474 -1.015
H5 -0.543 -4.712 -1.655
H6 2.166 -0.558 1.133
C7 1.291 -0.675 0.504
H8 1.188 -4.399 -1.451
C9 -0.061 2.736 1.221
H10 -0.700 -0.082 -1.345
H11 -2.032 1.969 -1.430
C12 -0.525 0.685 -0.608
C13 0.202 -4.231 -1.026
C14 1.108 -1.906 -0.007
C15 -1.826 4.081 0.180
H16 1.844 -2.666 0.226
H17 0.116 3.535 1.926
H18 0.142 -4.645 -0.023
H19 1.453 1.466 2.027
C20 0.686 1.573 1.272
C21 0.465 0.521 0.370

SMILES: CS/C=C\c1ccc(C#N)cc1

atom x y z
C1 -1.979 -1.495 -0.502
C2 -0.194 -1.021 2.560
C3 -0.810 2.508 -1.414
H4 1.515 1.128 -1.525
H5 -0.476 -3.714 0.422
H6 -1.233 -0.989 2.887
H7 -1.600 -3.200 1.688
H8 0.177 0.002 2.515
H9 -2.293 -2.508 -0.300
H10 2.751 3.618 -0.224
C11 -0.074 -1.721 1.202
C12 -0.882 -0.950 0.163
C13 -2.695 -0.740 -1.430
H14 -1.629 3.202 -1.573
C15 -0.562 -3.159 1.357
H16 1.991 2.301 0.655
C17 1.716 2.198 -1.500
C18 -0.522 0.367 -0.139
H19 1.982 -2.321 1.509
H20 1.822 -0.755 0.713
C21 0.436 2.972 -1.580
C22 -2.320 0.562 -1.717
H23 3.482 2.012 -0.247
H24 -3.548 -1.177 -1.928
H25 0.045 -3.668 2.106
H26 1.509 -2.237 -0.193
H27 0.387 -1.559 3.311
C28 1.399 -1.757 0.780
H29 0.304 0.825 0.387
H30 0.541 4.025 -1.820
C31 -1.208 1.128 -1.084
C32 2.534 2.550 -0.257
H33 2.312 2.431 -2.385
H34 -2.877 1.144 -2.439

SMILES: CC/C=C\c1cccc(C(C)(C)C)c1